Bond dissociation enthalpies of CC(C)(C)CC=CS, calculated (isolated molecules, 298.15 K, machine-learned potential, ±1.9 kJ/mol):

bond	radicals formed	bond dissociation enthalpy (kJ/mol)
C-H	CC(C)(C)C[C]=CS + [H]	449
C-H	CC(C)(C)CC=[C]S + [H]	438
C-H	[CH2]C(C)(C)CC=CS + [H]	428
C-C	[CH2]C(C)(C)C + [CH]=CS	427
C-C	[CH3] + C[C](C)CC=CS	367
C-S	[CH]=CCC(C)(C)C + [SH]	366
C-H	CC(C)(C)[CH]C=CS + [H]	362
S-H	CC(C)(C)CC=C[S] + [H]	334
C-C	C[C](C)C + [CH2]C=CS	294